Enthalpies of homolysis of C=CCC=CCF (computed, isolated molecules, 298.15 K, from a machine-learned potential, ±0.019 eV)

| bond | radicals formed | enthalpy of homolysis (eV) |
| --- | --- | --- |
| C-C | vinyl radical, [CH]=C + [CH2]C=CCF | 3.722 |
| C-C | allyl radical, [CH2]C=C + [CH]=CCF | 3.767 |
| C-C | [CH]=CCC=C + [CH2]F | 4.445 |
| C-F | [CH2]C=CCC=C + fluorine atom, [F] | 4.223 |
| C-H | [CH]=CCC=CCF + hydrogen atom, [H] | 4.823 |
| C-H | C=[C]CC=CCF + hydrogen atom, [H] | 4.691 |
| C-H | C=C[CH]C=CCF + hydrogen atom, [H] | 3.271 |
| C-H | C=CC[C]=CCF + hydrogen atom, [H] | 4.723 |
| C-H | C=CCC=[C]CF + hydrogen atom, [H] | 4.791 |
| C-H | C=CCC=C[CH]F + hydrogen atom, [H] | 3.673 |